Calculated conformers (isolated molecules, atoms numbered as in the SMILES, hydrogens last, ±0.4 kJ/mol)

N#Cc1ccc(CC[C@@H](F)Cl)cc1

| conformer | shape | energy above the lowest (kJ/mol) |
| --- | --- | --- |
| 1 | C5-C6-C7-C8 105°; C6-C7-C8-C9 -58°; C7-C8-C9-F10 177° | 0.0 |
| 2 | C5-C6-C7-C8 88°; C6-C7-C8-C9 177°; C7-C8-C9-F10 -58° | 2.0 |
| 3 | C5-C6-C7-C8 74°; C6-C7-C8-C9 68°; C7-C8-C9-F10 -65° | 6.8 |
| 4 | C5-C6-C7-C8 111°; C6-C7-C8-C9 -71°; C7-C8-C9-F10 67° | 9.3 |

NC(=O)[C@@H](Cl)CCC=O

| conformer | shape | energy above the lowest (kJ/mol) |
| --- | --- | --- |
| 1 | H10-N1-C2-O3 -8°; N1-C2-C4-Cl5 -24°; C2-C4-C6-C7 60°; C4-C6-C7-C8 66°; C6-C7-C8-O9 5° | 0.0 |
| 2 | H10-N1-C2-O3 -3°; N1-C2-C4-Cl5 2°; C2-C4-C6-C7 -59°; C4-C6-C7-C8 -176°; C6-C7-C8-O9 3° | 1.9 |
| 3 | H10-N1-C2-O3 0°; N1-C2-C4-Cl5 9°; C2-C4-C6-C7 177°; C4-C6-C7-C8 -63°; C6-C7-C8-O9 -1° | 2.9 |
| 4 | H10-N1-C2-O3 -174°; N1-C2-C4-Cl5 -17°; C2-C4-C6-C7 169°; C4-C6-C7-C8 179°; C6-C7-C8-O9 -3° | 3.8 |
| 5 | H10-N1-C2-O3 163°; N1-C2-C4-Cl5 57°; C2-C4-C6-C7 69°; C4-C6-C7-C8 67°; C6-C7-C8-O9 -2° | 4.3 |

NC(=O)[C@@H](Cl)CCCCO

| conformer | shape | energy above the lowest (kJ/mol) |
| --- | --- | --- |
| 1 | H11-N1-C2-O3 -1°; N1-C2-C4-Cl5 -8°; C2-C4-C6-C7 -62°; C4-C6-C7-C8 179°; C6-C7-C8-C9 177° | 0.0 |
| 2 | H11-N1-C2-O3 -173°; N1-C2-C4-Cl5 -17°; C2-C4-C6-C7 169°; C4-C6-C7-C8 -179°; C6-C7-C8-C9 178° | 0.4 |
| 3 | H11-N1-C2-O3 -4°; N1-C2-C4-Cl5 -18°; C2-C4-C6-C7 175°; C4-C6-C7-C8 -57°; C6-C7-C8-C9 -173° | 0.4 |
| 4 | H11-N1-C2-O3 -10°; N1-C2-C4-Cl5 -39°; C2-C4-C6-C7 61°; C4-C6-C7-C8 180°; C6-C7-C8-C9 -178° | 3.0 |
| 5 | H11-N1-C2-O3 -165°; N1-C2-C4-Cl5 -37°; C2-C4-C6-C7 60°; C4-C6-C7-C8 177°; C6-C7-C8-C9 178° | 3.3 |

NC(=O)[C@@H](Cl)CCS

| conformer | shape | energy above the lowest (kJ/mol) |
| --- | --- | --- |
| 1 | H9-N1-C2-O3 -176°; N1-C2-C4-Cl5 -5°; C2-C4-C6-C7 172°; C4-C6-C7-S8 -58°; C6-C7-S8-H16 -63° | 0.0 |
| 2 | H9-N1-C2-O3 -176°; N1-C2-C4-Cl5 -7°; C2-C4-C6-C7 177°; C4-C6-C7-S8 -57°; C6-C7-S8-H16 82° | 1.7 |
| 3 | H9-N1-C2-O3 -177°; N1-C2-C4-Cl5 -1°; C2-C4-C6-C7 -62°; C4-C6-C7-S8 180°; C6-C7-S8-H16 -64° | 2.4 |
| 4 | H9-N1-C2-O3 11°; N1-C2-C4-Cl5 14°; C2-C4-C6-C7 -79°; C4-C6-C7-S8 54°; C6-C7-S8-H16 53° | 3.8 |
| 5 | H9-N1-C2-O3 -177°; N1-C2-C4-Cl5 -4°; C2-C4-C6-C7 -59°; C4-C6-C7-S8 -179°; C6-C7-S8-H16 66° | 3.9 |